Calculated bond strengths of N=CCCCO (gas phase, 298.15 K, ±1.8 kJ/mol)

| bond | radicals formed | bond dissociation enthalpy (kJ/mol) |
| --- | --- | --- |
| C-C | [CH]=N + [CH2]CCO | 381.8 |
| C-C | [CH2]C=N + [CH2]CO | 340.1 |
| C-C | [CH2]CC=N + [CH2]O | 372.0 |
| C-O | [CH2]CCC=N + [OH] | 401.8 |
| N-H | [N]=CCCCO + [H] | 381.3 |
| C-H | N=[C]CCCO + [H] | 404.4 |
| C-H | N=C[CH]CCO + [H] | 367.3 |
| C-H | N=CC[CH]CO + [H] | 412.0 |
| C-H | N=CCC[CH]O + [H] | 384.6 |
| O-H | N=CCCC[O] + [H] | 441.2 |